# Reaction energies, computed (isolated molecules, 298.15 K, ±3 kJ/mol)

| reaction | type | heat of reaction (kJ/mol) | ΔG (kJ/mol) |
| --- | --- | --- | --- |
| COCCC(=O)OCc1ccc(C(F)(F)F)cc1[N+](=O)[O-] + O -> COCCC(=O)OCc1ccc(C(F)(F)F)cc1 + O[N+](=O)[O-] | reverse of the nitration of the aromatic ring with nitric acid | 110 | 102 |
| COC(Cl)CC(=O)OCc1ccc(C(F)(F)F)cc1 + Cl -> COCCC(=O)OCc1ccc(C(F)(F)F)cc1 + ClCl | reverse of the chlorination of a saturated carbon | 141 | 136 |
| COCCC(=O)OCc1ccc(C(F)(F)F)c(Cl)c1 + Cl -> COCCC(=O)OCc1ccc(C(F)(F)F)cc1 + ClCl | reverse of the chlorination of the aromatic ring | 111 | 106 |
| COCCC(=O)O + OCc1ccc(C(F)(F)F)cc1 -> COCCC(=O)OCc1ccc(C(F)(F)F)cc1 + O | reverse of the hydrolysis of the C(=O)-O bond | -20 | -6 |
| CCOC + COC(=O)CN(C)C -> COCCOC(=O)CN(C)C + C | reverse of the exchange of groups with methane | -16 | -6 |
| COCCOC(=O)C(Cl)N(C)C + Cl -> COCCOC(=O)CN(C)C + ClCl | reverse of the chlorination of a saturated carbon | 130 | 127 |
| COCCOC(=O)CN(C)CCl + Cl -> COCCOC(=O)CN(C)C + ClCl | reverse of the chlorination of a saturated carbon | 144 | 139 |
| CN(C)CC(=O)O + COCCO -> COCCOC(=O)CN(C)C + O | reverse of the hydrolysis of the C(=O)-O bond | -4 | 0 |
| C#N + CCC(=O)OCOC -> COCOC(=O)CC#N + C | reverse of the exchange of groups with methane | -21 | -19 |
| CCC#N + COCOC=O -> COCOC(=O)CC#N + C | reverse of the exchange of groups with methane | -23 | -15 |
| COCOC(=O)CC(N)=O -> COCOC(=O)CC#N + O | reverse of the addition of water to the C≡N bond | 88 | 40 |
| N#CCC(=O)OCOCCl + Cl -> COCOC(=O)CC#N + ClCl | reverse of the chlorination of a saturated carbon | 126 | 122 |
| COC(=O)CC(=O)OCOCCl + Cl -> COCOC(=O)CC(=O)OC + ClCl | reverse of the chlorination of a saturated carbon | 126 | 123 |
| COC(=O)CC(=O)OC(Cl)OC + Cl -> COCOC(=O)CC(=O)OC + ClCl | reverse of the chlorination of a saturated carbon | 126 | 124 |
| COC(C)=O + COCOC(C)=O -> COCOC(=O)CC(=O)OC + C | reverse of the exchange of groups with methane | -1 | 15 |
| CO + COCOC(=O)CC(=O)O -> COCOC(=O)CC(=O)OC + O | reverse of the hydrolysis of the C(=O)-O bond | -23 | -17 |
| CC + CCCC(=O)OCOC -> COCOC(=O)CC(C)C + C | reverse of the exchange of groups with methane | -16 | -12 |
| CC(C)CC(=O)O + COCO -> COCOC(=O)CC(C)C + O | reverse of the hydrolysis of the C(=O)-O bond | -2 | 4 |
| COCOC(=O)CC(C)(C)Cl + Cl -> COCOC(=O)CC(C)C + ClCl | reverse of the chlorination of a saturated carbon | 134 | 130 |
| COC(Cl)OC(=O)CC(C)C + Cl -> COCOC(=O)CC(C)C + ClCl | reverse of the chlorination of a saturated carbon | 134 | 131 |
| COCOC(=O)CC1CC1Cl + Cl -> COCOC(=O)CC1CC1 + ClCl | reverse of the chlorination of a saturated carbon | 117 | 114 |
| O=C(CC1CC1)OCOCCl + Cl -> COCOC(=O)CC1CC1 + ClCl | reverse of the chlorination of a saturated carbon | 127 | 123 |
| COCOC(=O)CC(C)C -> COCOC(=O)CC1CC1 + [H][H] | reverse of the opening of the three-membered ring with hydrogen | 159 | 125 |
| COCO + O=C(O)CC1CC1 -> COCOC(=O)CC1CC1 + O | reverse of the hydrolysis of the C(=O)-O bond | -4 | 3 |